## Bond strengths (computed, isolated molecules, 298.15 K, some bonds left out, from a machine-learned potential, ±0.02 eV)

### COCOC(=O)C(C)N

bond	radicals formed	bond dissociation enthalpy (eV)
C-C	COCOC(=O)[CH]N + methyl radical, [CH3]	3.111
C-H	COCOC(=O)[C](C)N + hydrogen atom, [H]	3.447
C-N	C[CH]C(=O)OCOC + amino radical, [NH2]	3.467
C-O	methyl radical, [CH3] + CC(N)C(=O)OC[O]	3.594
C-C	COCO[C]=O + C[CH]N	3.702
C-O	methoxy radical, C[O] + [CH2]OC(=O)C(C)N	3.865
C-O	COC[O] + CC(N)[C]=O	4.169
C-H	[CH2]OCOC(=O)C(C)N + hydrogen atom, [H]	4.226
C-H	CO[CH]OC(=O)C(C)N + hydrogen atom, [H]	4.265
N-H	COCOC(=O)C(C)[NH] + hydrogen atom, [H]	4.421
C-H	[CH2]C(N)C(=O)OCOC + hydrogen atom, [H]	4.466

### Fc1ccc2ccc(C3CC3)cc2n1

bond	radicals formed	bond dissociation enthalpy (eV)
C-H	Fc1ccc2ccc([C]3CC3)cc2n1 + hydrogen atom, [H]	4.202
C-H	Fc1ccc2ccc(C3[CH]C3)cc2n1 + hydrogen atom, [H]	4.698
C-H	Fc1ccc2[c]cc(C3CC3)cc2n1 + hydrogen atom, [H]	4.897
C-H	Fc1c[c]c2ccc(C3CC3)cc2n1 + hydrogen atom, [H]	4.903
C-H	Fc1ccc2c[c]c(C3CC3)cc2n1 + hydrogen atom, [H]	4.911
C-C	Fc1ccc2cc[c]cc2n1 + [CH]1CC1	4.911
C-H	Fc1ccc2ccc(C3CC3)[c]c2n1 + hydrogen atom, [H]	4.975
C-H	Fc1[c]cc2ccc(C3CC3)cc2n1 + hydrogen atom, [H]	4.990
C-F	fluorine atom, [F] + [c]1ccc2ccc(C3CC3)cc2n1	5.458

### COc1cccnc1Cl

bond	radicals formed	bond dissociation enthalpy (eV)
C-O	methyl radical, [CH3] + [O]c1cccnc1Cl	2.807
C-Cl	COc1[c]nccc1 + chlorine atom, [Cl]	3.894
C-H	[CH2]Oc1cccnc1Cl + hydrogen atom, [H]	4.262
C-O	methoxy radical, C[O] + Clc1[c]cccn1	4.403
C-H	COc1cc[c]nc1Cl + hydrogen atom, [H]	4.747
C-H	COc1[c]ccnc1Cl + hydrogen atom, [H]	4.877
C-H	COc1c[c]cnc1Cl + hydrogen atom, [H]	4.924

### CP(C)n1nnc(F)n1

bond	radicals formed	bond dissociation enthalpy (eV)
C-P	methyl radical, [CH3] + C[P]n1nnc(F)n1	3.229
N-P	C[P]C + FC1=N[N]N=N1	3.902
C-H	[CH2]P(C)n1nnc(F)n1 + hydrogen atom, [H]	4.354
C-F	CP(C)n1n[c]nn1 + fluorine atom, [F]	5.693